**Dissociation curves (computed, gas phase, molecules kept rigid in the shapes that they have in contact, zero with the same shapes far apart, ±0.4 kJ/mol)**

**C=CC(C)=S and Oc1ccccc1 (phenol), S···H**

distance (Å)  energy (kJ/mol)
1.98          -16
2.18          -27
2.38          -30
2.58          -29
2.78          -25
3.08          -20
3.38          -15
3.88          -9
4.38          -6
5.38          -3
6.38          -1
8.38          0

**COC[C@@H](C)F and Cl (hydrogen chloride), O···Cl**

distance (Å)  energy (kJ/mol)
2.67          -10
2.87          -28
3.07          -31
3.27          -29
3.47          -25
3.77          -19
4.07          -14
4.57          -8
5.07          -5
6.07          -2
7.07          -1
9.07          0

**Clc1ccon1 and COC=O (methyl formate), C···O**

distance (Å)  energy (kJ/mol)
2.84          -9
3.04          -19
3.24          -21
3.44          -20
3.64          -17
3.94          -14
4.24          -10
4.74          -7
5.24          -5
6.24          -2
7.24          -1
9.24          -1

**NC=O (formamide) and CC#N (acetonitrile), O···C**

distance (Å)  energy (kJ/mol)
2.75          -15
2.95          -23
3.15          -25
3.35          -24
3.55          -22
3.85          -18
4.15          -14
4.65          -10
5.15          -7
6.15          -4
7.15          -2
9.15          -1

**CC (ethane) and ClC(Cl)Cl (chloroform), C···Cl**

distance (Å)  energy (kJ/mol)
3.48          -4
3.68          -8
3.88          -9
4.08          -8
4.28          -7
4.58          -5
4.88          -4
5.38          -2
5.88          -1
6.88          0
7.88          0
9.88          0

**[SH-] (hydrosulfide) and CNC (dimethylamine), S···H**

distance (Å)  energy (kJ/mol)
1.99          -33
2.19          -45
2.39          -48
2.59          -46
2.79          -42
3.09          -36
3.39          -30
3.89          -22
4.39          -16
5.39          -9
6.39          -6
8.39          -3